**Conformers (calculated, isolated molecules, atoms numbered as in the SMILES, hydrogens last, from a machine-learned potential, ±0.004 eV)**

COC(=O)c1ncccc1-c1ccc(OC)cc1

conformer: shape | ΔE (eV)
1: C1-O2-C3-O4 3°; O2-C3-C5-N6 -114°; C9-C10-C11-C12 -131°; C13-C14-O15-C16 0° | 0.000
2: C1-O2-C3-O4 3°; O2-C3-C5-N6 -116°; C9-C10-C11-C12 -131°; C13-C14-O15-C16 -180° | 0.005
3: C1-O2-C3-O4 2°; O2-C3-C5-N6 60°; C9-C10-C11-C12 -130°; C13-C14-O15-C16 -180° | 0.017
4: C1-O2-C3-O4 2°; O2-C3-C5-N6 67°; C9-C10-C11-C12 47°; C13-C14-O15-C16 179° | 0.019

O=[N+]([O-])c1ccc(CO/C=C/[SiH3])cc1

1: O1-N2-C4-C5 0°; C6-C7-C8-O9 155°; C7-C8-O9-C10 -74°; C8-O9-C10-C11 3° | 0.000
2: O1-N2-C4-C5 180°; C6-C7-C8-O9 -90°; C7-C8-O9-C10 -180°; C8-O9-C10-C11 0° | 0.021
3: O1-N2-C4-C5 -180°; C6-C7-C8-O9 -157°; C7-C8-O9-C10 72°; C8-O9-C10-C11 -171° | 0.069
4: O1-N2-C4-C5 177°; C6-C7-C8-O9 -29°; C7-C8-O9-C10 -70°; C8-O9-C10-C11 174° | 0.070

O=[N+]([O-])c1ccc(CO/C=C\[SiH3])cc1

1: O1-N2-C4-C5 -1°; C6-C7-C8-O9 -161°; C7-C8-O9-C10 73°; C8-O9-C10-C11 -164° | 0.000
2: O1-N2-C4-C5 -180°; C6-C7-C8-O9 -155°; C7-C8-O9-C10 72°; C8-O9-C10-C11 -161° | 0.000
3: O1-N2-C4-C5 1°; C6-C7-C8-O9 -155°; C7-C8-O9-C10 71°; C8-O9-C10-C11 -163° | 0.000
4: O1-N2-C4-C5 180°; C6-C7-C8-O9 -169°; C7-C8-O9-C10 -175°; C8-O9-C10-C11 -174° | 0.035

CC(C)c1cccc(/C=C/CCl)c1

1: C1-C2-C4-C5 114°; C7-C8-C9-C10 -7°; C9-C10-C11-Cl12 -116° | 0.000
2: C1-C2-C4-C5 -62°; C7-C8-C9-C10 3°; C9-C10-C11-Cl12 -118° | 0.001
3: C1-C2-C4-C5 -111°; C7-C8-C9-C10 -163°; C9-C10-C11-Cl12 116° | 0.002
4: C1-C2-C4-C5 -112°; C7-C8-C9-C10 -167°; C9-C10-C11-Cl12 -117° | 0.003

CC(C)c1cccc(/C=C\CCl)c1

1: C1-C2-C4-C5 -116°; C7-C8-C9-C10 -142°; C9-C10-C11-Cl12 -103° | 0.000
2: C1-C2-C4-C5 67°; C7-C8-C9-C10 -141°; C9-C10-C11-Cl12 -104° | 0.023
3: C1-C2-C4-C5 62°; C7-C8-C9-C10 41°; C9-C10-C11-Cl12 -104° | 0.031
4: C1-C2-C4-C5 -113°; C7-C8-C9-C10 41°; C9-C10-C11-Cl12 -105° | 0.032

C#C[C@H]1CCC[C@](F)(CNc2ccccc2OCC)[C@H]1/C=N/O

1: C6-C7-C9-N10 59°; C7-C9-N10-C11 179°; C9-N10-C11-C12 22°; C15-C16-O17-C18 -2°; C16-O17-C18-C19 -178°; C2 on C3 axial; F8 on C7 axial; C9 on C7 equatorial; C21 on C20 equatorial | 0.000
2: C6-C7-C9-N10 54°; C7-C9-N10-C11 -86°; C9-N10-C11-C12 -26°; C15-C16-O17-C18 -1°; C16-O17-C18-C19 -179°; C2 on C3 axial; F8 on C7 axial; C9 on C7 equatorial; C21 on C20 equatorial | 0.010
3: C6-C7-C9-N10 -72°; C7-C9-N10-C11 115°; C9-N10-C11-C12 -21°; C15-C16-O17-C18 -90°; C16-O17-C18-C19 -168°; C2 on C3 axial; F8 on C7 axial; C9 on C7 equatorial; C21 on C20 equatorial | 0.021
4: C6-C7-C9-N10 58°; C7-C9-N10-C11 178°; C9-N10-C11-C12 20°; C15-C16-O17-C18 4°; C16-O17-C18-C19 78°; C2 on C3 axial; F8 on C7 axial; C9 on C7 equatorial; C21 on C20 equatorial | 0.054
5: C6-C7-C9-N10 -179°; C7-C9-N10-C11 93°; C9-N10-C11-C12 50°; C15-C16-O17-C18 -8°; C16-O17-C18-C19 85°; C2 on C3 equatorial; F8 on C7 equatorial; C9 on C7 axial; C21 on C20 axial | 0.093